Bond dissociation enthalpy by substituent, computed (gas phase, 298.15 K, from a machine-learned potential, ±0.03 eV):

| substituent | molecule | product | bond dissociation enthalpy (eV) |
| --- | --- | --- | --- |
| ethynyl | C#CCC(=O)c1cccc(C(C)(C)C)c1 | C#CCC(=O)c1c[c]cc(C(C)(C)C)c1 + [H] | 4.877 |
| cyclopropyl | CC(C)(C)c1cccc(C(=O)CC2CC2)c1 | CC(C)(C)c1c[c]cc(C(=O)CC2CC2)c1 + [H] | 4.878 |
| methyl | CCC(=O)c1cccc(C(C)(C)C)c1 | CCC(=O)c1c[c]cc(C(C)(C)C)c1 + [H] | 4.879 |
| fluoro | CC(C)(C)c1cccc(C(=O)CF)c1 | CC(C)(C)c1c[c]cc(C(=O)CF)c1 + [H] | 4.880 |
| chloro | CC(C)(C)c1cccc(C(=O)CCl)c1 | CC(C)(C)c1c[c]cc(C(=O)CCl)c1 + [H] | 4.881 |
| bromo | CC(C)(C)c1cccc(C(=O)CBr)c1 | CC(C)(C)c1c[c]cc(C(=O)CBr)c1 + [H] | 4.881 |
| cyano | CC(C)(C)c1cccc(C(=O)CC#N)c1 | CC(C)(C)c1c[c]cc(C(=O)CC#N)c1 + [H] | 4.885 |
| hydroxymethyl | CC(C)(C)c1cccc(C(=O)CCO)c1 | CC(C)(C)c1c[c]cc(C(=O)CCO)c1 + [H] | 4.887 |
| hydroxy | CC(C)(C)c1cccc(C(=O)CO)c1 | CC(C)(C)c1c[c]cc(C(=O)CO)c1 + [H] | 4.889 |
| nitro | CC(C)(C)c1cccc(C(=O)C[N+](=O)[O-])c1 | CC(C)(C)c1c[c]cc(C(=O)C[N+](=O)[O-])c1 + [H] | 4.889 |
| trifluoromethyl | CC(C)(C)c1cccc(C(=O)CC(F)(F)F)c1 | CC(C)(C)c1c[c]cc(C(=O)CC(F)(F)F)c1 + [H] | 4.892 |
| carboxy | CC(C)(C)c1cccc(C(=O)CC(=O)O)c1 | CC(C)(C)c1c[c]cc(C(=O)CC(=O)O)c1 + [H] | 4.899 |